Reaction enthalpies from bond strengths, computed (gas phase, 298.15 K, bond dissociation enthalpies in kJ/mol, ±1.8 kJ/mol):

C=COCCO + C -> CC=COCCO + [H][H]: ΔH 48.9 kJ/mol
  broken: C-H in C=COCCO 472.7, C-H in C 438.0
  formed: C-C in CC=COCCO 426.4, H-H in [H][H] 435.4